Conformers of CN(CP(C)C)C(=O)CB(O)O, calculated (gas phase, atoms numbered as in the SMILES, hydrogens last, ±0.1 kcal/mol):

conformer	shape	relative energy (kcal/mol)
1	C1-N2-C3-P4 79°; N2-C3-P4-C5 78°; C1-N2-C7-O8 -180°; N2-C7-C9-B10 171°; C7-C9-B10-O11 -175°; hydrogen bond O12-H···O8 1.77 Å	0.00
2	C1-N2-C3-P4 -78°; N2-C3-P4-C5 -174°; C1-N2-C7-O8 175°; N2-C7-C9-B10 173°; C7-C9-B10-O11 -176°; hydrogen bond O12-H···O8 1.79 Å	1.88
3	C1-N2-C3-P4 -106°; N2-C3-P4-C5 171°; C1-N2-C7-O8 2°; N2-C7-C9-B10 143°; C7-C9-B10-O11 23°; hydrogen bond O11-H···O8 1.82 Å	2.36
4	C1-N2-C3-P4 -75°; N2-C3-P4-C5 -178°; C1-N2-C7-O8 179°; N2-C7-C9-B10 127°; C7-C9-B10-O11 -153°; hydrogen bond O12-H···O8 1.88 Å	4.09